Calculated acidities (gas phase, 298.15 K, from a machine-learned potential, ±0.5 kcal/mol)

CC(=O)ON1CCOC(N)C1

| ion formed | atom | deprotonation enthalpy (kcal/mol) |
| --- | --- | --- |
| [CH2-]C(=O)ON1CCOC(N)C1 | C | 368.1 |
| CC(=O)ON1CCOC([NH-])C1 | N | 376.6 |

cyanomethylcyclobutane (N#CCC1CCC1)

| ion formed | atom | deprotonation enthalpy (kcal/mol) |
| --- | --- | --- |
| N#C[CH-]C1CCC1 | C | 372.1 |

CC(C)(C)c1cc(N)cc(N)n1

| ion formed | atom | deprotonation enthalpy (kcal/mol) |
| --- | --- | --- |
| CC(C)(C)c1cc([NH-])cc(N)n1 | N | 359.0 |
| CC(C)(C)c1cc(N)cc([NH-])n1 | N | 363.6 |

CS(=O)c1cc(-c2ccc(Cl)cc2)no1

| ion formed | atom | deprotonation enthalpy (kcal/mol) |
| --- | --- | --- |
| [CH2-]S(=O)c1cc(-c2ccc(Cl)cc2)no1 | C | 360.1 |

CC(=O)C1CCC(C(N)=O)CC1

| ion formed | atom | deprotonation enthalpy (kcal/mol) |
| --- | --- | --- |
| [CH2-]C(=O)C1CCC(C(N)=O)CC1 | C | 355.6 |
| CC(=O)C1CCC(C([NH-])=O)CC1 | N | 356.7 |
| CC(=O)[C-]1CCC(C(N)=O)CC1 | C | 363.3 |
| CC(=O)C1CC[C-](C(N)=O)CC1 | C | 371.8 |

CC(=O)COC(=O)NCCl

| ion formed | atom | deprotonation enthalpy (kcal/mol) |
| --- | --- | --- |
| [CH2-]C(=O)COC(=O)NCCl | C | 344.9 |
| CC(=O)[CH-]OC(=O)NCCl | C | 345.8 |

CC(=O)Oc1cocc1C1CC1

| ion formed | atom | deprotonation enthalpy (kcal/mol) |
| --- | --- | --- |
| [CH2-]C(=O)Oc1cocc1C1CC1 | C | 361.4 |